Electron affinities of radicals, calculated (gas phase, 298.15 K, ±0.5 kcal/mol):

| radical | anion | electron affinity (kcal/mol) |
| --- | --- | --- |
| CC(C)C1[CH]C(=O)N(F)C1 | CC(C)C1[CH-]C(=O)N(F)C1 | 50.8 |